**Computed enthalpies of homolysis (isolated molecules, 298.15 K, ±0.5 kcal/mol)**

CN=CCCO

bond	radicals formed	enthalpy of homolysis (kcal/mol)
O-H	CN=CCC[O] + [H]	109.1
C-O	[CH2]CC=NC + [OH]	97.9
C-H	CN=[C]CCO + [H]	97.3
C-H	CN=CC[CH]O + [H]	94.4
C-C	[CH]=NC + [CH2]CO	93.2
C-H	[CH2]N=CCCO + [H]	89.6
C-H	CN=C[CH]CO + [H]	89.3
C-C	[CH2]C=NC + [CH2]O	78.5
C-N	[CH3] + [N]=CCCO	76.0

Nc1c[nH]c(C=O)n1

bond	radicals formed	enthalpy of homolysis (kcal/mol)
C-H	Nc1[c][nH]c(C=O)n1 + [H]	114.2
C-N	[NH2] + O=Cc1n[c]c[nH]1	109.1
C-C	Nc1c[nH][c]n1 + [CH]=O	107.0
C-H	Nc1c[nH]c([C]=O)n1 + [H]	94.0
N-H	[NH]c1c[nH]c(C=O)n1 + [H]	88.8
N-H	NC1=C[N]C(C=O)=N1 + [H]	87.1

COC(=O)CNC(=O)CC(F)(F)F

bond	radicals formed	enthalpy of homolysis (kcal/mol)
C-F	COC(=O)CNC(=O)C[C](F)F + [F]	126.8
N-H	COC(=O)C[N]C(=O)CC(F)(F)F + [H]	110.5
C-O	C[O] + O=[C]CNC(=O)CC(F)(F)F	102.0
C-H	COC(=O)CNC(=O)[CH]C(F)(F)F + [H]	101.0
C-H	[CH2]OC(=O)CNC(=O)CC(F)(F)F + [H]	100.1
C-N	COC(=O)C[NH] + O=[C]CC(F)(F)F	98.5
C-C	[CH2]C(=O)NCC(=O)OC + F[C](F)F	96.0
C-N	[CH2]C(=O)OC + [NH]C(=O)CC(F)(F)F	94.0
C-O	[CH3] + [O]C(=O)CNC(=O)CC(F)(F)F	90.3
C-C	COC(=O)CN[C]=O + [CH2]C(F)(F)F	88.7
C-C	CO[C]=O + [CH2]NC(=O)CC(F)(F)F	87.5
C-H	COC(=O)[CH]NC(=O)CC(F)(F)F + [H]	85.4